# Geometry (computed, isolated molecules, Å, at the energy minimum)

## C=C/C(Cc1cccc(CC)c1)=N/c1cc(C(F)(F)F)cnn1, C17H16F3N3

39
C=C/C(Cc1cccc(CC)c1)=N/c1cc(C(F)(F)F)cnn1 C17H16F3N3
H 0.7712 0.6486 4.1481
C 0.3830 0.5644 1.0735
F -2.0714 -3.2066 -1.0289
H -1.0255 -1.3198 -2.2192
H -1.8220 1.9169 -1.1105
C 0.5788 4.1017 -3.1360
C -0.0829 -1.4520 -1.7111
C 0.0494 -1.0328 2.9883
F -0.5304 -4.7099 -0.9522
C -2.3195 0.5559 0.4734
C -0.0816 1.3298 0.0081
C 0.7673 1.7422 -2.3265
H 0.5699 2.3943 -4.3598
H 1.0453 -1.4041 2.7385
C -1.4470 1.3302 -0.2805
C 0.9633 -0.5312 -1.8920
N 2.3848 -1.6787 -0.4862
H 0.5044 -0.8144 5.1001
C 0.1189 -0.2146 4.2766
C 0.1538 -2.4713 -0.8328
H 1.4461 0.5438 1.2857
H 0.6969 3.1752 -0.7356
H 1.6661 -3.3338 0.4625
H -2.5170 -0.8423 2.0919
C 1.4194 -2.5460 -0.2358
C -0.4799 -0.2223 1.8374
H 0.4832 4.7852 -3.9664
C 0.6262 2.7834 -3.3515
H -3.3746 0.5486 0.2377
H 1.9037 1.9164 -0.5403
N 0.7761 0.5371 -2.7699
H -0.8691 0.1525 4.5529
C -0.8845 -3.5015 -0.5002
F -1.0460 -3.6125 0.8237
N 2.1545 -0.6525 -1.3146
H -0.5888 -1.9047 3.1386
C -1.8370 -0.2228 1.5212
H 0.6364 4.5378 -2.1500
C 0.8788 2.1097 -0.8584

Rotational constants (GHz): 0.361, 0.221, 0.179

## O=C(OCCCl)OC[N+](=O)[O-], C4H6ClNO5

17
O=C(OCCCl)OC[N+](=O)[O-] C4H6ClNO5
H 0.6433 0.5597 -3.6608
C 0.2383 -0.7201 2.3697
O 0.8509 0.6206 0.2035
C -0.6741 0.4675 -1.9919
O -0.9408 -0.3095 -0.8152
O -1.0267 1.2495 2.5801
H -0.4778 1.4990 -1.7030
H 1.4036 -0.0671 -2.1875
N -0.2003 0.5299 3.0995
H 1.3014 -0.5914 2.1952
Cl 0.2041 -1.7248 -3.3428
O 0.3433 0.6964 4.1771
C 0.4963 -0.0614 -2.7814
H -1.5912 0.4052 -2.5685
C -0.1008 -0.1088 0.1827
H 0.0228 -1.5453 3.0363
O -0.4923 -0.8995 1.2071

Rotational constants (GHz): 3.067, 0.382, 0.369

## CC(=O)N[C@@H]1CCC=C[C@H]1Br, C8H12BrNO

23
CC(=O)N[C@@H]1CCC=C[C@H]1Br C8H12BrNO
H -1.7741 0.4875 -0.8365
H 1.2365 2.2546 1.6951
H -0.0365 -0.0510 -2.5216
H -0.7861 -2.7087 2.4320
C 0.1877 0.6684 -1.7347
Br -1.3333 3.1729 0.0482
H 0.4005 -1.3177 -0.0930
C 1.9333 1.3092 -0.0454
H -0.9987 1.1862 1.4521
C -0.7280 0.4315 -0.5435
H 2.2761 1.0276 -2.1260
C -0.4712 1.4717 0.5469
O -2.4909 -0.9675 1.0730
H 2.9687 1.4964 0.2106
C -1.4221 -1.4913 0.8139
N -0.5055 -0.8961 0.0016
H -0.1644 -3.2687 0.8699
C 1.6601 0.5956 -1.3360
C 0.9760 1.7191 0.7920
C -1.0227 -2.8328 1.3767
H -0.0303 1.6630 -2.1233
H -1.8719 -3.5056 1.3015
H 1.9970 -0.4442 -1.2534

Rotational constants (GHz): 1.102, 0.547, 0.424

## CC(C)C(=O)C(=O)CC(=O)O, C7H10O4

21
CC(C)C(=O)C(=O)CC(=O)O C7H10O4
H -0.5843 -1.2041 -2.6133
H 0.5128 -2.5077 -2.1216
C 0.2129 -1.4803 -1.9248
H -2.5834 1.5550 1.3000
H 2.4672 0.1394 -3.4862
H -1.0792 2.4566 1.1775
O -1.1131 0.7832 -0.9514
O 1.9903 -0.0121 -1.2614
H 1.1857 -0.5224 1.7426
O -0.3076 -2.3005 0.2668
H -1.2830 -0.5209 1.8791
C 1.3856 -0.5646 -2.1434
H 1.1852 1.2138 1.4289
C -0.2612 -1.3653 -0.4949
C -0.7602 0.0255 -0.0744
H 0.6313 0.5964 2.9907
C -1.5616 1.6135 1.6698
C -0.7957 0.3310 1.3979
O 1.7028 -0.4495 -3.4416
C 0.6448 0.4046 1.9190
H -1.5894 1.8083 2.7407

Rotational constants (GHz): 1.841, 0.713, 0.671

## COC(=O)[C@@H]1COCCN(C(=O)OC)C1, C9H15NO5

30
COC(=O)[C@@H]1COCCN(C(=O)OC)C1 C9H15NO5
H -1.7922 -3.0556 -3.7474
O -0.8924 -2.8522 -1.3035
H -1.3538 3.2293 3.3219
H -1.8590 -0.8835 0.8973
H -0.3965 -1.8538 0.7749
C 0.6228 0.2888 -1.1513
C 2.1846 0.2026 0.6340
O -0.7396 -1.4208 -3.0213
H 0.5271 1.3035 -0.7559
C -0.7743 -1.7259 -1.7141
C -0.4294 3.3371 2.7609
C -0.6664 -0.4823 -0.8578
H 0.7638 0.3559 -2.2281
C 1.2943 -0.2413 1.7822
C -0.6646 1.2590 1.7371
O -1.7528 1.6015 1.3234
H -0.7729 -2.1488 -4.8996
H -0.6341 3.8754 1.8395
H 2.1969 1.2960 0.5771
H 3.2028 -0.1465 0.8006
O 0.1373 2.0557 2.4779
N -0.1095 0.0397 1.5234
H 1.3845 -1.3186 1.9168
C -0.8079 -0.8598 0.6230
O 1.7743 -0.3352 -0.6099
H -1.4876 0.1740 -1.1552
C -0.8416 -2.5505 -3.8955
H 0.3170 3.8573 3.3506
H -0.0328 -3.2501 -3.7034
H 1.6019 0.2492 2.7024

Rotational constants (GHz): 1.260, 0.341, 0.313

## C[S@@](=O)CC(=O)[C@H](O)c1ccncc1, C9H11NO3S

25
C[S@@](=O)CC(=O)[C@H](O)c1ccncc1 C9H11NO3S
O -0.5832 -0.3796 1.8492
C -0.8123 1.5443 0.4678
S -0.0193 2.9312 1.3455
H -1.8693 1.5537 0.7266
C 0.5108 -0.9581 -2.3287
C -0.1337 -2.4345 -0.5697
O 1.4452 2.6377 1.3643
H 1.6516 -0.8068 0.7475
H 0.9704 -0.0480 -2.6817
C -0.0233 -1.8844 -3.2200
C -0.6158 2.5600 2.9907
H -0.3581 1.5388 3.2603
C 1.0003 -0.2670 0.0535
O 1.6714 0.7714 -0.6015
H -0.1212 3.2722 3.6464
H 0.0097 -1.6903 -4.2844
H -0.6610 1.7406 -0.5913
H -1.0970 -4.2247 -1.2551
C -0.1794 0.2352 0.8890
H -0.2055 -2.6947 0.4775
C -0.6364 -3.2880 -1.5411
H -1.6936 2.7116 3.0169
N -0.5922 -3.0331 -2.8528
C 0.4565 -1.2384 -0.9702
H 1.8853 1.4509 0.0614

Rotational constants (GHz): 1.580, 0.328, 0.300